Reaction enthalpies from bond strengths (calculated, isolated molecules, 298.15 K, bond dissociation enthalpies in kJ/mol, machine-learned potential, ±2 kJ/mol):

CC=C(C)Br + methane (C) -> ethane (CC) + CC=CBr
Broken: C-C in CC=C(C)Br 423.6, C-H in methane (C) 438.0
Formed: C-C in ethane (CC) 376.5, C-H in CC=CBr 456.2
ΔH = 861.6 - 832.7 = 28.9 kJ/mol

COC(=O)C(C)=CF + hydrogen fluoride (F) -> fluorine (FF) + C=C(C)C(=O)OC
Broken: F-C in COC(=O)C(C)=CF 522.8, F-H in hydrogen fluoride (F) 570.3
Formed: F-F in fluorine (FF) 160.4, C-H in C=C(C)C(=O)OC 468.5
ΔH = 1093.1 - 628.9 = 464.2 kJ/mol

COCC(C)=CCN + water (O) -> methyl hydroperoxide (COO) + CC(C)=CCN
Broken: O-C in COCC(C)=CCN 298.9, O-H in water (O) 496.4
Formed: O-O in methyl hydroperoxide (COO) 184.3, C-H in CC(C)=CCN 367.4
ΔH = 795.3 - 551.7 = 243.6 kJ/mol